# Isomers, computed (gas phase, 298.15 K, machine-learned potential, ±0.7 kcal/mol)

## C4H6O5S

{"isomer": "O=CC/C=C\\OS(=O)(=O)O", "enthalpy_above_the_lowest_of_these_kcal_per_mol": 16.4}
{"isomer": "CS(=O)(=O)CC(=O)C(=O)O", "enthalpy_above_the_lowest_of_these_kcal_per_mol": 0.0}

## C14H11NO

{"isomer": "C1=C(Oc2ccccc2)[C@@H]1c1ccncc1", "enthalpy_above_the_lowest_of_these_kcal_per_mol": 38.9}
{"isomer": "N#Cc1ccc([C@@H]2C[C@H]2c2ccco2)cc1", "enthalpy_above_the_lowest_of_these_kcal_per_mol": 4.5}
{"isomer": "N#Cc1ccc([C@H]2C=C[C@H](C=O)C=C2)cc1", "enthalpy_above_the_lowest_of_these_kcal_per_mol": 0.0}

## C11H7F3O3

{"isomer": "FC(F)(F)Oc1ccc(Oc2ccccc2)o1", "enthalpy_above_the_lowest_of_these_kcal_per_mol": 46.9}
{"isomer": "O=CC(=O)CC(=O)c1ccc(C(F)(F)F)cc1", "enthalpy_above_the_lowest_of_these_kcal_per_mol": 30.4}
{"isomer": "COC(=O)c1ccc2cc(C(F)(F)F)oc2c1", "enthalpy_above_the_lowest_of_these_kcal_per_mol": 17.9}
{"isomer": "O=C1C[C@@H](c2ccc(C(F)(F)F)cc2)C(=O)O1", "enthalpy_above_the_lowest_of_these_kcal_per_mol": 0.0}